**Reaction enthalpies from bond strengths (calculated, gas phase, 298.15 K, bond dissociation enthalpies in kJ/mol, ±3 kJ/mol)**

c1ncn(CCc2cnc3nc4c(nc3n2)CCC4)n1 + chlorine (ClCl) → Clc1ncn(CCc2cnc3nc4c(nc3n2)CCC4)n1 + hydrogen chloride (Cl): ΔH -114.4 kJ/mol
  broken: C-H in c1ncn(CCc2cnc3nc4c(nc3n2)CCC4)n1 494.9, Cl-Cl in chlorine (ClCl) 242.0
  formed: C-Cl in Clc1ncn(CCc2cnc3nc4c(nc3n2)CCC4)n1 420.2, H-Cl in hydrogen chloride (Cl) 431.1